Bond strengths of C=CC(OCC=Cc1ccc(N)cc1)P(C)C (computed, isolated molecules, 298.15 K, machine-learned potential, ±0.03 eV)

bond,radicals formed,bond dissociation enthalpy (eV)
C-C,[CH]=CCOC(C=C)P(C)C + Nc1cc[c]cc1,5.140
C-H,C=CC(OCC=Cc1c[c]c(N)cc1)P(C)C + [H],4.899
C-H,[CH]=CC(OCC=Cc1ccc(N)cc1)P(C)C + [H],4.848
C-H,C=CC(OCC=Cc1[c]cc(N)cc1)P(C)C + [H],4.846
C-H,C=CC(OC[C]=Cc1ccc(N)cc1)P(C)C + [H],4.757
C-H,C=[C]C(OCC=Cc1ccc(N)cc1)P(C)C + [H],4.723
C-N,C=CC(OCC=Cc1cc[c]cc1)P(C)C + [NH2],4.526
C-H,C=CC(OCC=[C]c1ccc(N)cc1)P(C)C + [H],4.478
C-H,[CH2]P(C)C(C=C)OCC=Cc1ccc(N)cc1 + [H],4.275
C-C,[CH2]OC(C=C)P(C)C + [CH]=Cc1ccc(N)cc1,4.253
C-C,[CH]=C + CP(C)[CH]OCC=Cc1ccc(N)cc1,4.047
N-H,C=CC(OCC=Cc1ccc([NH])cc1)P(C)C + [H],3.833
C-H,C=C[C](OCC=Cc1ccc(N)cc1)P(C)C + [H],3.587
C-H,C=CC(O[CH]C=Cc1ccc(N)cc1)P(C)C + [H],3.289
C-P,C=CC(OCC=Cc1ccc(N)cc1)[P]C + [CH3],3.245
C-O,C=C[CH]P(C)C + Nc1ccc(C=CC[O])cc1,3.019
C-O,C=CC([O])P(C)C + [CH2]C=Cc1ccc(N)cc1,2.448
C-P,C=C[CH]OCC=Cc1ccc(N)cc1 + C[P]C,2.334